# Geometry (calculated, gas phase, Å, at the energy minimum)

## C[Si](C)(C)/C=C\[C@H]1CC[C@H](C(F)(F)F)C1, C11H19F3Si

Rotational constants (GHz): 0.930, 0.273, 0.249

34
C[Si](C)(C)/C=C\[C@H]1CC[C@H](C(F)(F)F)C1 C11H19F3Si
H -2.35 -1.01 2.10
H 2.00 -0.36 1.04
H 0.65 -1.74 -0.90
C -0.82 0.29 1.60
C -2.29 -0.55 -1.70
H 0.21 -3.10 0.13
C -0.13 -2.48 -0.70
F 4.22 0.24 -0.17
H 1.40 2.63 -1.19
H -0.22 -3.11 -1.58
H -3.17 -3.61 -0.95
Si -1.77 -1.67 -0.30
H 3.21 2.18 1.11
H -1.57 0.25 -1.88
H -0.72 2.71 -0.04
C 1.48 2.74 -0.11
H -3.25 -0.08 -1.49
F 2.54 0.39 -1.51
C 0.21 0.86 0.69
H -2.39 -1.12 -2.63
C 2.49 1.71 0.44
H 1.68 0.86 2.26
H -0.85 0.74 2.59
C 3.30 1.09 -0.65
C -3.06 -2.99 -0.06
C -1.66 -0.72 1.31
H -4.04 -2.55 0.16
H 0.07 2.83 1.54
H 0.12 0.42 -0.30
F 3.96 2.01 -1.37
C 1.64 0.66 1.19
C 0.14 2.38 0.54
H 1.79 3.76 0.09
H -2.81 -3.65 0.77

## C[Si](C)(C)/C=C\[C@H]1CC[C@@H](C(F)(F)F)C1, C11H19F3Si

Rotational constants (GHz): 1.270, 0.207, 0.203

34
C[Si](C)(C)/C=C\[C@H]1CC[C@@H](C(F)(F)F)C1 C11H19F3Si
H -2.22 1.80 1.31
F -0.02 0.27 4.82
Si 1.22 -0.21 -2.32
C -0.03 -1.57 -0.10
H -0.89 0.09 -3.57
C -1.15 0.38 4.11
H -0.29 -2.49 0.42
H 3.20 0.41 -0.96
F -1.76 -0.82 4.15
C 0.09 -0.14 1.98
H -2.31 -1.24 1.31
C 2.34 0.95 -1.36
H 0.92 -2.63 -1.59
F -1.95 1.24 4.75
H 0.09 -1.11 2.48
H -0.44 1.82 2.79
H 3.05 -1.50 -3.38
C 2.19 -0.94 -3.74
H 1.57 -1.61 -4.34
H 2.71 1.74 -2.01
H -2.60 -0.16 -0.05
H -0.84 1.19 -2.20
C -2.01 -0.30 0.85
H 2.56 -0.15 -4.41
H -0.25 0.55 -0.03
H 1.83 1.41 -0.52
H -3.07 0.78 2.45
C -0.51 -0.32 0.57
C -2.17 0.85 1.84
C -0.88 0.82 2.70
C 0.66 -1.63 -1.25
H 0.09 1.55 -3.65
H 1.11 0.23 1.96
C -0.24 0.74 -2.99

## COc1csc(N)n1, C4H6N2OS

Rotational constants (GHz): 4.062, 1.225, 0.947

14
COc1csc(N)n1 C4H6N2OS
H -2.59 0.13 -1.23
H -2.12 -0.44 -2.84
H 2.80 1.07 2.42
C -1.90 -0.49 -1.78
O -0.57 -0.02 -1.64
H -1.98 -1.53 -1.44
H -1.77 -0.78 0.87
N 1.17 0.42 -0.22
C -0.77 -0.42 0.75
H 3.29 1.24 0.82
C -0.11 -0.03 -0.37
C 1.51 0.37 1.03
S 0.29 -0.22 2.11
N 2.76 0.70 1.49

## FC(F)(F)/C=C/c1ccccc1, C9H7F3

Rotational constants (GHz): 2.753, 0.383, 0.357

19
FC(F)(F)/C=C/c1ccccc1 C9H7F3
C 2.69 1.16 1.13
C 2.23 1.77 -0.03
H 3.60 1.51 1.60
C -0.89 -0.19 -0.76
C 1.99 0.09 1.67
H -1.06 0.23 -1.75
C -1.80 -1.01 -0.26
H -1.73 -1.45 0.73
F -3.07 -2.73 -1.21
H 2.35 -0.40 2.57
F -3.13 -0.82 -2.19
C -3.03 -1.41 -1.00
C 0.82 -0.37 1.07
H 0.70 1.78 -1.55
C 0.34 0.24 -0.09
C 1.06 1.31 -0.64
H 2.77 2.59 -0.47
F -4.14 -1.09 -0.31
H 0.30 -1.21 1.50